## Bond strengths (computed, isolated molecules, 298.15 K, ±2 kJ/mol)

### C=CNC(C=C)c1ccccc1

bond: radicals formed, bond dissociation enthalpy (kJ/mol)
- C-N: [CH]=C (vinyl radical) + C=CC([NH])c1ccccc1, 421
- C-N: C=C[NH] + C=C[CH]c1ccccc1, 211
- C-C: C=CN[CH]c1ccccc1 + [CH]=C (vinyl radical), 340
- C-C: C=C[CH]NC=C + [c]1ccccc1 (phenyl radical), 337
- C-H: [CH]=CNC(C=C)c1ccccc1 + [H] (hydrogen atom), 472
- C-H: C=[C]NC(C=C)c1ccccc1 + [H] (hydrogen atom), 449
- N-H: C=C[N]C(C=C)c1ccccc1 + [H] (hydrogen atom), 362
- C-H: C=CN[C](C=C)c1ccccc1 + [H] (hydrogen atom), 313
- C-H: C=[C]C(NC=C)c1ccccc1 + [H] (hydrogen atom), 458
- C-H: [CH]=CC(NC=C)c1ccccc1 + [H] (hydrogen atom), 467
- C-H: C=CNC(C=C)c1[c]cccc1 + [H] (hydrogen atom), 471
- C-H: C=CNC(C=C)c1c[c]ccc1 + [H] (hydrogen atom), 470
- C-H: C=CNC(C=C)c1cc[c]cc1 + [H] (hydrogen atom), 472

### C=CNC(C=C)c1ccco1

- C-N: [CH]=C (vinyl radical) + C=CC([NH])c1ccco1, 421
- C-N: C=C[NH] + C=C[CH]c1ccco1, 194
- C-C: C=CN[CH]c1ccco1 + [CH]=C (vinyl radical), 336
- C-C: C=C[CH]NC=C + [c]1ccco1, 371
- C-H: [CH]=CNC(C=C)c1ccco1 + [H] (hydrogen atom), 470
- C-H: C=[C]NC(C=C)c1ccco1 + [H] (hydrogen atom), 449
- N-H: C=C[N]C(C=C)c1ccco1 + [H] (hydrogen atom), 361
- C-H: C=CN[C](C=C)c1ccco1 + [H] (hydrogen atom), 301
- C-H: C=[C]C(NC=C)c1ccco1 + [H] (hydrogen atom), 458
- C-H: [CH]=CC(NC=C)c1ccco1 + [H] (hydrogen atom), 464
- C-H: C=CNC(C=C)c1[c]cco1 + [H] (hydrogen atom), 502
- C-H: C=CNC(C=C)c1c[c]co1 + [H] (hydrogen atom), 501
- C-H: C=CNC(C=C)c1cc[c]o1 + [H] (hydrogen atom), 501

### C=CNC(C=C)c1cccs1

- C-N: [CH]=C (vinyl radical) + C=CC([NH])c1cccs1, 421
- C-N: C=C[NH] + C=C[CH]c1cccs1, 208
- C-C: C=CN[CH]c1cccs1 + [CH]=C (vinyl radical), 336
- C-C: C=C[CH]NC=C + [c]1cccs1, 358
- C-H: [CH]=CNC(C=C)c1cccs1 + [H] (hydrogen atom), 475
- C-H: C=[C]NC(C=C)c1cccs1 + [H] (hydrogen atom), 451
- N-H: C=C[N]C(C=C)c1cccs1 + [H] (hydrogen atom), 363
- C-H: C=CN[C](C=C)c1cccs1 + [H] (hydrogen atom), 302
- C-H: C=[C]C(NC=C)c1cccs1 + [H] (hydrogen atom), 460
- C-H: [CH]=CC(NC=C)c1cccs1 + [H] (hydrogen atom), 467
- C-H: C=CNC(C=C)c1[c]ccs1 + [H] (hydrogen atom), 483
- C-H: C=CNC(C=C)c1c[c]cs1 + [H] (hydrogen atom), 482
- C-H: C=CNC(C=C)c1cc[c]s1 + [H] (hydrogen atom), 491

### C=CNC(C=C)c1ccncc1

- C-N: [CH]=C (vinyl radical) + C=CC([NH])c1ccncc1, 422
- C-N: C=C[NH] + C=C[CH]c1ccncc1, 213
- C-C: C=CN[CH]c1ccncc1 + [CH]=C (vinyl radical), 356
- C-C: C=C[CH]NC=C + [c]1ccncc1, 337
- C-H: [CH]=CNC(C=C)c1ccncc1 + [H] (hydrogen atom), 472
- C-H: C=[C]NC(C=C)c1ccncc1 + [H] (hydrogen atom), 451
- N-H: C=C[N]C(C=C)c1ccncc1 + [H] (hydrogen atom), 363
- C-H: C=CN[C](C=C)c1ccncc1 + [H] (hydrogen atom), 313
- C-H: C=[C]C(NC=C)c1ccncc1 + [H] (hydrogen atom), 458
- C-H: [CH]=CC(NC=C)c1ccncc1 + [H] (hydrogen atom), 466
- C-H: C=CNC(C=C)c1[c]cncc1 + [H] (hydrogen atom), 474
- C-H: C=CNC(C=C)c1c[c]ncc1 + [H] (hydrogen atom), 449

### C=CNC(F)C=C

- C-N: [CH]=C (vinyl radical) + C=CC([NH])F, 426
- C-N: C=C[NH] + C=C[CH]F, 266
- C-F: C=C[CH]NC=C + [F] (fluorine atom), 406
- C-C: C=CN[CH]F + [CH]=C (vinyl radical), 420
- C-H: [CH]=CNC(F)C=C + [H] (hydrogen atom), 474
- C-H: C=[C]NC(F)C=C + [H] (hydrogen atom), 455
- N-H: C=C[N]C(F)C=C + [H] (hydrogen atom), 369
- C-H: C=CN[C](F)C=C + [H] (hydrogen atom), 355
- C-H: C=[C]C(F)NC=C + [H] (hydrogen atom), 463
- C-H: [CH]=CC(F)NC=C + [H] (hydrogen atom), 469

### C=CNC([SiH3])C=C

- C-N: [CH]=C (vinyl radical) + C=CC([NH])[SiH3], 401
- C-N: C=C[NH] + C=C[CH][SiH3], 224
- C-Si: C=C[CH]NC=C + [SiH3], 255
- C-C: C=CN[CH][SiH3] + [CH]=C (vinyl radical), 357
- C-H: [CH]=CNC([SiH3])C=C + [H] (hydrogen atom), 472
- C-H: C=[C]NC([SiH3])C=C + [H] (hydrogen atom), 448
- N-H: C=C[N]C([SiH3])C=C + [H] (hydrogen atom), 349
- C-H: C=CN[C]([SiH3])C=C + [H] (hydrogen atom), 317
- Si-H: C=CNC([SiH2])C=C + [H] (hydrogen atom), 387
- C-H: C=[C]C([SiH3])NC=C + [H] (hydrogen atom), 451
- C-H: [CH]=CC([SiH3])NC=C + [H] (hydrogen atom), 467

### COc1ccc(C=CO)cc1

- C-O: [CH3] (methyl radical) + [O]c1ccc(C=CO)cc1, 255
- C-O: C[O] (methoxy radical) + OC=Cc1cc[c]cc1, 426
- C-C: COc1cc[c]cc1 + [CH]=CO, 496
- C-O: [CH]=Cc1ccc(OC)cc1 + [OH] (hydroxyl radical), 456
- C-H: [CH2]Oc1ccc(C=CO)cc1 + [H] (hydrogen atom), 408
- C-H: COc1[c]cc(C=CO)cc1 + [H] (hydrogen atom), 473
- C-H: COc1c[c]c(C=CO)cc1 + [H] (hydrogen atom), 456
- C-H: COc1ccc([C]=CO)cc1 + [H] (hydrogen atom), 443
- C-H: COc1ccc(C=[C]O)cc1 + [H] (hydrogen atom), 459
- O-H: COc1ccc(C=C[O])cc1 + [H] (hydrogen atom), 315

### N#CC=CO

- C-C: [C]#N + [CH]=CO, 572
- C-O: [CH]=CC#N + [OH] (hydroxyl radical), 483
- C-H: N#C[C]=CO + [H] (hydrogen atom), 464
- C-H: N#CC=[C]O + [H] (hydrogen atom), 474
- O-H: N#CC=C[O] + [H] (hydrogen atom), 365